## Proton affinities of N#Cc1ccc(Nc2cccn2C(=O)Nc2c[nH]cn2)cc1, computed (isolated molecules, 298.15 K, ±0.7 kcal/mol)

| ion formed | atom | proton affinity (kcal/mol) |
| --- | --- | --- |
| N#Cc1ccc(Nc2cccn2C(=O)Nc2c[nH]c[nH+]2)cc1 | N | 228.5 |
| N#Cc1ccc(Nc2cccn2C(=[OH+])Nc2c[nH]cn2)cc1 | O | 223.3 |
| N#Cc1ccc([NH2+]c2cccn2C(=O)Nc2c[nH]cn2)cc1 | N | 213.4 |
| [NH+]#Cc1ccc(Nc2cccn2C(=O)Nc2c[nH]cn2)cc1 | N | 209.4 |